Calculated positions (Å) and forces (eV/Å, ±0.009), a distorted molecule. Atoms in the order of the SMILES, hydrogens last

# O[C@@H](F)[C@@H](O)CC1CC1

Energy above the relaxed shape: 0.290 eV

20
positions, forces
O -1.046 -1.255 1.733 -0.424 -1.297 -1.392
C -1.496 -0.315 0.883 -1.525 1.243 0.768
F -2.772 0.178 1.395 0.629 -0.333 -0.291
C -0.652 0.941 0.852 0.507 -0.221 -0.978
O -0.407 1.349 2.158 -1.655 0.824 1.657
C 0.692 0.703 0.222 1.081 -1.698 0.577
C 0.664 0.267 -1.207 -1.407 0.836 -0.663
C 0.483 -1.192 -1.568 -0.194 0.120 0.412
C 1.767 -0.498 -1.813 2.018 -0.060 -0.274
H -0.676 -0.827 2.476 0.701 0.879 1.313
H -1.752 -0.722 -0.075 0.154 -0.336 -0.325
H -1.145 1.722 0.281 -0.440 0.017 -0.069
H -1.290 1.633 2.537 1.571 -0.494 -0.572
H 1.315 1.559 0.352 0.211 0.916 -0.018
H 1.227 -0.078 0.820 -0.483 0.360 -0.373
H 0.145 0.985 -1.875 0.387 -0.554 0.391
H -0.104 -1.421 -2.416 -0.538 -0.101 -0.730
H 0.377 -1.917 -0.780 0.261 0.001 0.243
H 2.613 -0.734 -1.146 -0.515 0.091 -0.458
H 2.079 -0.274 -2.850 -0.336 -0.195 0.783